**Computed geometry (gas phase, Å, at the energy minimum)**

**CP(C)[C@H]1C[C@H](CN[C@]2(C)CCCS2)[C@H]2CC[C@H]2S1, C15H28NPS2**

47
CP(C)[C@H]1C[C@H](CN[C@]2(C)CCCS2)[C@H]2CC[C@H]2S1 C15H28NPS2
H 1.367 -0.635 2.553
C -0.572 0.856 -0.629
P 0.329 -2.770 2.001
H -0.009 -3.312 -0.889
H 0.018 4.415 -0.464
H 2.027 4.855 -1.868
C 2.067 3.220 0.629
C 1.215 4.261 -2.289
H 2.652 4.044 0.228
N 0.444 1.519 0.176
H 0.166 -1.068 -0.151
C 1.100 -1.527 3.119
H -1.004 -4.174 -2.083
H 0.055 1.862 1.044
H -2.557 -0.634 -1.421
H -0.205 0.826 -1.657
H -2.403 -0.239 1.255
C -1.719 -1.284 -1.158
C -1.372 -2.026 1.852
H -0.785 0.026 1.907
H -1.808 -1.989 2.855
H 1.438 3.602 1.438
H 2.016 -1.950 3.531
C -0.811 -0.574 -0.160
H -3.020 -3.007 -1.302
H 0.855 -4.546 3.562
C 0.363 3.665 -1.179
H 2.749 2.476 1.036
H 0.044 -1.449 -2.556
H -0.517 3.195 -1.622
C -0.913 -1.914 -2.323
C -0.883 -3.245 -1.533
H 0.635 4.906 -2.950
C 1.196 2.596 -0.452
S 2.278 1.873 -1.766
C -0.068 -4.064 3.240
H -1.509 -1.998 -3.231
H -0.576 -3.651 4.113
H 1.038 2.624 -3.697
C -1.377 -0.621 1.255
C 1.790 3.069 -3.044
H -0.704 -4.817 2.779
H 2.662 3.326 -3.640
H 0.439 -1.250 3.944
H -1.530 1.396 -0.639
C -2.115 -2.726 -0.762
S -2.484 -3.143 0.948

Rotational constants (GHz): 0.504, 0.157, 0.137

**CP(C)[C@H]1C[C@H](CN[C@@]2(C)CCCS2)[C@H]2CC[C@@H]2S1, C15H28NPS2**

47
CP(C)[C@H]1C[C@H](CN[C@@]2(C)CCCS2)[C@H]2CC[C@@H]2S1 C15H28NPS2
H 1.846 -4.671 -3.175
H 5.381 0.064 0.078
H 2.914 -3.321 -3.570
H -0.086 2.099 -0.067
H 3.274 -1.139 -0.416
H -4.144 0.642 0.726
H -0.580 -4.160 -1.773
C 3.435 1.016 0.823
H -3.375 3.164 1.231
C 0.978 0.248 -0.176
H -3.257 -0.530 1.699
C 2.379 0.798 -0.284
C 3.367 -0.173 -0.918
C -2.246 1.347 1.466
H 1.015 -0.696 0.383
H 1.244 -3.334 -4.177
S -1.705 1.689 3.236
C 1.376 -0.989 -2.448
C -2.515 2.677 0.776
H 3.363 0.260 1.606
H -1.147 -0.306 1.193
H -3.462 1.508 4.861
C -3.529 0.526 1.620
C 0.029 1.196 0.536
H 2.358 1.703 -0.901
C 1.888 -3.594 -3.334
C 0.514 -0.023 -1.618
H -0.956 -2.594 -1.060
S 3.113 -0.441 -2.674
C 4.500 0.614 -0.243
H 3.509 2.004 1.272
H -0.871 -2.763 -2.826
H -2.959 -0.089 4.289
C -3.181 0.932 3.982
H -5.074 0.294 3.131
H -2.717 2.502 -0.282
H -4.635 1.967 2.783
P 1.373 -2.734 -1.798
H 0.488 0.938 -2.141
H -0.510 -0.398 -1.602
C -4.241 0.955 2.891
N -1.281 0.578 0.714
H 0.470 1.496 1.499
H 4.794 1.480 -0.835
C -0.433 -3.085 -1.879
H 0.970 -1.013 -3.464
H -1.670 3.357 0.869

Rotational constants (GHz): 0.475, 0.143, 0.121

**COC(=O)[C@H]1C[C@@H](Cl)OC1=O, C6H7ClO4**

18
COC(=O)[C@H]1C[C@@H](Cl)OC1=O C6H7ClO4
O -0.644 0.807 1.310
H -0.671 2.192 2.772
C -0.930 2.152 1.721
C -0.888 0.557 0.029
C 0.304 -1.608 0.657
H 0.116 -1.868 -2.154
Cl 2.303 0.700 -0.750
O -0.009 -2.128 1.678
H 2.442 -1.455 -1.646
O 1.595 -1.648 0.185
H -1.984 2.371 1.571
C -0.561 -0.878 -0.358
H -1.510 -1.401 -0.454
O -1.335 1.351 -0.756
H 0.120 -0.095 -2.288
C 1.694 -0.962 -1.038
C 0.289 -0.934 -1.621
H -0.329 2.849 1.144

Rotational constants (GHz): 1.217, 0.907, 0.721

**NC(=O)C[C@H](N)CO, C4H10N2O2**

18
NC(=O)C[C@H](N)CO C4H10N2O2
N 0.449 -1.879 -1.356
H -0.670 2.297 0.173
H 2.044 -0.144 -0.405
H 1.208 1.275 -1.063
C -0.858 1.376 0.733
C 1.071 0.320 -0.559
H 0.199 -0.614 2.481
H -1.785 0.570 -0.772
H 0.918 -2.217 -0.534
H 1.145 1.115 1.405
H -0.197 -2.490 -1.825
H -1.164 1.650 1.742
N 0.218 -0.745 1.478
H -0.704 -1.083 1.222
O -0.592 -0.079 -2.245
C 0.230 -0.548 -1.468
O -1.938 0.651 0.178
C 0.424 0.545 0.815

Rotational constants (GHz): 2.718, 1.771, 1.423